Calculated positions (Å) and forces (eV/Å, ±0.009), distorted molecules. Atoms in the order of the SMILES, hydrogens last

N#CC(=O)/C=C\[C@@H](O)OC(F)(F)F

Energy above the relaxed shape: 7.914 eV

atom x y z Fx Fy Fz
N1 1.836 3.941 -2.007 8.859 21.130 -14.852
C2 1.508 3.153 -1.465 -8.994 -21.758 15.929
C3 0.918 2.107 -0.548 0.191 -0.344 0.325
O4 1.545 1.712 0.475 -2.481 1.353 -3.524
C5 -0.481 1.658 -1.158 5.543 -9.749 11.303
C6 -1.038 0.335 -0.584 -4.402 13.678 -15.589
C7 -0.444 -0.143 0.354 4.545 -12.990 16.680
O8 -1.273 -0.209 1.543 -2.577 3.832 -2.015
O9 -0.793 -1.759 0.064 1.307 -1.760 -1.300
C10 0.098 -2.725 0.519 0.474 6.759 -1.050
F11 0.207 -2.597 1.821 -0.159 -0.996 1.893
F12 1.343 -2.401 0.082 0.414 -0.438 -0.420
F13 -0.197 -3.864 0.129 -1.066 -3.328 -0.586
H14 -0.967 2.084 -1.800 -4.718 5.069 -7.169
H15 -1.922 0.064 -1.162 0.170 -0.668 1.039
H16 0.500 -0.266 0.858 1.085 1.232 -1.785
H17 -1.012 -0.592 2.343 1.808 -1.023 1.121

O=P(O)(O)O[C@@H]1CCCO1

Energy above the relaxed shape: 0.347 eV

atom x y z Fx Fy Fz
O1 -1.976 -1.448 -2.523 -2.309 -0.515 -1.247
P2 -0.715 -1.275 -1.909 1.114 4.157 1.697
O3 0.253 -0.205 -2.586 0.088 0.037 1.071
O4 0.161 -2.497 -1.763 1.196 -3.730 -0.206
O5 -0.857 -0.767 -0.370 0.830 0.318 -0.277
C6 0.353 -0.500 0.420 -0.308 -1.546 -0.826
C7 -0.111 -0.012 1.764 0.261 -0.823 0.270
C8 -0.371 1.442 1.498 -0.359 0.016 -1.173
C9 0.709 1.780 0.449 0.919 0.359 1.106
O10 1.122 0.525 -0.153 -0.452 0.198 0.409
H11 0.796 0.269 -1.888 -0.690 -0.644 -0.789
H12 -0.347 -3.317 -1.943 0.601 0.702 0.202
H13 0.963 -1.439 0.415 -0.457 0.862 0.035
H14 -0.957 -0.597 2.126 0.043 0.223 -0.138
H15 0.706 -0.143 2.469 0.148 0.020 0.094
H16 -0.296 2.040 2.382 -0.020 0.443 0.338
H17 -1.364 1.537 1.039 0.289 0.174 0.257
H18 0.359 2.458 -0.307 -0.137 0.140 -0.393
H19 1.621 2.222 0.929 -0.759 -0.389 -0.431